**Computed bond strengths (isolated molecules, 298.15 K, some bonds left out, from a machine-learned potential, ±1.7 kJ/mol)**

**NC(=O)CP**

bond: radicals formed, bond dissociation enthalpy (kJ/mol)
- N-H: [NH]C(=O)CP + hydrogen atom ([H]), 472
- C-N: amino radical ([NH2]) + O=[C]CP, 409
- C-H: NC(=O)[CH]P + hydrogen atom ([H]), 384
- C-C: N[C]=O + [CH2]P, 348
- P-H: NC(=O)C[PH] + hydrogen atom ([H]), 342
- C-P: [CH2]C(N)=O + [PH2], 283

**NC(=O)CPC=O**

- N-H: [NH]C(=O)CPC=O + hydrogen atom ([H]), 475
- C-N: amino radical ([NH2]) + O=[C]CPC=O, 420
- C-H: NC(=O)[CH]PC=O + hydrogen atom ([H]), 391
- C-C: N[C]=O + [CH2]PC=O, 358
- C-H: NC(=O)CP[C]=O + hydrogen atom ([H]), 353
- P-H: NC(=O)C[P]C=O + hydrogen atom ([H]), 335
- C-P: [CH2]C(N)=O + O=C[PH], 302
- C-P: NC(=O)C[PH] + formyl radical ([CH]=O), 275

**NC(=O)PCC(=O)O**

- O-H: NC(=O)PCC([O])=O + hydrogen atom ([H]), 458
- C-O: NC(=O)PC[C]=O + hydroxyl radical ([OH]), 456
- C-N: amino radical ([NH2]) + O=[C]PCC(=O)O, 394
- C-C: [CH2]PC(N)=O + O=[C]O, 375
- C-H: NC(=O)P[CH]C(=O)O + hydrogen atom ([H]), 372
- P-H: NC(=O)[P]CC(=O)O + hydrogen atom ([H]), 333
- C-P: NC(=O)[PH] + [CH2]C(=O)O, 295
- C-P: N[C]=O + O=C(O)C[PH], 285

**NCP**

- N-H: [NH]CP + hydrogen atom ([H]), 405
- C-H: N[CH]P + hydrogen atom ([H]), 364
- P-H: NC[PH] + hydrogen atom ([H]), 342
- C-N: amino radical ([NH2]) + [CH2]P, 336
- C-P: [CH2]N + [PH2], 261

**NCPO**

- N-H: [NH]CPO + hydrogen atom ([H]), 411
- O-P: NC[PH] + hydroxyl radical ([OH]), 408
- C-H: N[CH]PO + hydrogen atom ([H]), 371
- C-N: amino radical ([NH2]) + [CH2]PO, 346
- O-H: NCP[O] + hydrogen atom ([H]), 344
- P-H: NC[P]O + hydrogen atom ([H]), 323
- C-P: [CH2]N + O[PH], 273

**NCPS**

- N-H: [NH]CPS + hydrogen atom ([H]), 408
- C-H: N[CH]PS + hydrogen atom ([H]), 361
- C-N: amino radical ([NH2]) + [CH2]PS, 339
- P-H: NC[P]S + hydrogen atom ([H]), 322
- S-H: NCP[S] + hydrogen atom ([H]), 317
- P-S: NC[PH] + sulfanyl radical ([SH]), 295
- C-P: [CH2]N + [PH]S, 250

**O=C(O)CCP**

- O-H: [O]C(=O)CCP + hydrogen atom ([H]), 460
- C-O: O=[C]CCP + hydroxyl radical ([OH]), 457
- C-H: O=C(O)C[CH]P + hydrogen atom ([H]), 406
- C-H: O=C(O)[CH]CP + hydrogen atom ([H]), 381
- C-C: O=[C]O + [CH2]CP, 381
- P-H: O=C(O)CC[PH] + hydrogen atom ([H]), 343
- C-C: [CH2]C(=O)O + [CH2]P, 342
- C-P: [CH2]CC(=O)O + [PH2], 295

**O=C(O)CP[N+](=O)[O-]**

- O-H: [O]C(=O)CP[N+](=O)[O-] + hydrogen atom ([H]), 463
- C-O: O=[C]CP[N+](=O)[O-] + hydroxyl radical ([OH]), 458
- C-H: O=C(O)[CH]P[N+](=O)[O-] + hydrogen atom ([H]), 393
- C-C: O=[C]O + [CH2]P[N+](=O)[O-], 371
- P-H: O=C(O)C[P][N+](=O)[O-] + hydrogen atom ([H]), 341
- C-P: [CH2]C(=O)O + O=[N+]([O-])[PH], 298
- N-P: O=C(O)C[PH] + O=[N+][O-], 192